Tautomers, calculated (gas phase, 298.15 K, ±1.7 kJ/mol)

tautomer A: tautomer B | ΔH (A to B) (kJ/mol) | ΔG (A to B) (kJ/mol) | B at equilibrium (%)
C#CC(=O)CCC=O: C#CC(O)=CCC=O | 36.9 | 39.6 | <1
C#CC(=O)CCC=O: C#CC(=O)CC=CO | 36.9 | 38.3 | <1
C#CC(=O)CCC=O: C#CC(O)=CC=CO | 45.7 | 49.2 | <1
C#CCC(=O)CCC=O: C#CCC(O)=CC=CO | 68.3 | 69.0 | <1
C#CCC(=O)CCC=O: C#CC=C(O)CC=CO | 49.9 | 53.2 | <1
C#CCC(=O)CCC=O: C#CCC(O)=CCC=O | 39.8 | 42.5 | <1
C#CCC(=O)CCC=O: C#CC=C(O)CCC=O | 20.3 | 20.8 | <1
C=C(C)C(=O)CCC=O: C=C(C)C(=O)CC=CO | 29.4 | 32.4 | <1
C=C(C)C(=O)CCC=O: C=C(C)C(O)=CCC=O | 38.0 | 41.5 | <1
C=C(C)C(=O)CCC=O: CC(C)C(=O)C=CC=O | 7.3 | 6.2 | 8
C=C(C)C(=O)CCC=O: CC(C)=C(O)C=CC=O | 31.2 | 30.4 | <1
C=CC(=O)CCC=O: C=CC(O)=CCC=O | 31.4 | 34.8 | <1
C=CC(=O)CCC=O: CC=C(O)C=CC=O | 15.0 | 16.3 | <1
C=CC(=O)CCC=O: C=CC(=O)CC=CO | 30.7 | 33.0 | <1
C=CC(=O)CCC=O: C=CC(O)=CC=CO | 49.1 | 52.1 | <1
C=CCC(=O)CCC=O: CCC=C(O)C=CC=O | 18.7 | 19.2 | <1
C=CCC(=O)CCC=O: CCCC(=O)C=CC=O | -7.3 | -8.8 | 97
C=CCC(=O)CCC=O: CC=CC(=O)CCC=O | -14.9 | -16.4 | >99
C=CCC(=O)CCC=O: C=CCC(=O)CC=CO | 44.1 | 43.7 | <1
CC#CC(=O)CCC=O: CC#CC(=O)CC=CO | 42.5 | 41.5 | <1
CC#CC(=O)CCC=O: CC#CC(O)=CCC=O | 39.3 | 37.7 | <1
CC#CC(=O)CCC=O: CC#CC(O)=CC=CO | 49.3 | 52.8 | <1
CC(=O)CCC(=O)CO: C=C(O)CCC(O)C=O | 73.5 | 75.4 | <1
CC(=O)CCC(=O)CO: CC(=O)CCC(O)=CO | 48.0 | 46.7 | <1
CC(=O)CCC(=O)CO: CC(=O)CCC(O)C=O | 19.0 | 21.0 | <1
CC(=O)CCC(=O)CO: CC(O)=CCC(O)C=O | 53.9 | 59.4 | <1
CC(=O)CCC(=O)F: CC(=O)CC=C(O)F | 88.4 | 92.6 | <1
CC(=O)CCC(=O)F: CC(O)=CCC(=O)F | 46.8 | 50.2 | <1
CC(=O)CCC(=O)F: CC(O)=CC=C(O)F | 124.9 | 129.8 | <1
CC(=O)CCC(=O)F: C=C(O)CC=C(O)F | 148.7 | 153.8 | <1